Calculated conformers (isolated molecules, atoms numbered as in the SMILES, hydrogens last, ±0.1 kcal/mol):

CC#C[C@@H](O)CN(C)C:

conformer: shape | energy above the lowest (kcal/mol)
- 1: C3-C4-O5-H14 154°; C3-C4-C6-N7 -171°; C4-C6-N7-C8 160°; hydrogen bond O5-H···N7 2.13 Å | 0.00
- 2: C3-C4-O5-H14 89°; C3-C4-C6-N7 -78°; C4-C6-N7-C8 88°; hydrogen bond O5-H···N7 2.12 Å | 0.75
- 3: C3-C4-O5-H14 91°; C3-C4-C6-N7 -80°; C4-C6-N7-C8 86°; hydrogen bond O5-H···N7 2.11 Å | 0.77
- 4: C3-C4-O5-H14 -47°; C3-C4-C6-N7 164°; C4-C6-N7-C8 79° | 2.88
- 5: C3-C4-O5-H14 -39°; C3-C4-C6-N7 62°; C4-C6-N7-C8 71° | 3.13

CC(=O)CC=C=Cc1ccc(C#N)cc1:

- 1: C1-C2-C4-C5 168°; C2-C4-C5-C6 100°; C6-C7-C8-C9 -177° | 0.00
- 2: C1-C2-C4-C5 178°; C2-C4-C5-C6 113°; C6-C7-C8-C9 179° | 0.17
- 3: C1-C2-C4-C5 -168°; C2-C4-C5-C6 130°; C6-C7-C8-C9 3° | 0.62

CSCO/C=C\OC(F)(F)F:

- 1: C1-S2-C3-O4 -63°; S2-C3-O4-C5 -66°; C3-O4-C5-C6 -171°; C5-C6-O7-C8 -172°; C6-O7-C8-F9 61° | 0.00
- 2: C1-S2-C3-O4 -69°; S2-C3-O4-C5 -69°; C3-O4-C5-C6 -10°; C5-C6-O7-C8 152°; C6-O7-C8-F9 -179° | 0.86
- 3: C1-S2-C3-O4 69°; S2-C3-O4-C5 -171°; C3-O4-C5-C6 -14°; C5-C6-O7-C8 131°; C6-O7-C8-F9 177° | 2.06
- 4: C1-S2-C3-O4 -66°; S2-C3-O4-C5 -174°; C3-O4-C5-C6 -157°; C5-C6-O7-C8 156°; C6-O7-C8-F9 60° | 2.34

CN(c1ccc2ccccc2c1)[C@@H]1CCCNC1:

- 1: C1-N2-C3-C4 171°; C1-N2-C13-C14 52°; N2 on C13 equatorial | 0.00
- 2: C1-N2-C3-C4 -170°; C1-N2-C13-C14 68°; N2 on C13 equatorial | 0.15
- 3: C1-N2-C3-C4 163°; C1-N2-C13-C14 47°; N2 on C13 equatorial | 1.05
- 4: C1-N2-C3-C4 7°; C1-N2-C13-C14 76°; N2 on C13 equatorial | 1.46
- 5: C1-N2-C3-C4 -173°; C1-N2-C13-C14 91°; N2 on C13 axial | 1.69